**Computed reaction energies (isolated molecules, 298.15 K, from a machine-learned potential, ±3 kJ/mol)**

reaction	type	reaction enthalpy (kJ/mol)
CSC1=CC(=O)C=CC1=O + water, O -> CSC1=CC(=O)C=CC1(O)O	hydration of the carbonyl group	-16
CSC1=CC(=O)C=CC1=O + hydroxylamine, NO -> CSC1=CC(=NO)C=CC1=O + water, O	oxime formation	-70
CSC1=CC(=O)C=CC1=O + hydrogen, [H][H] -> CSC1=CC(=O)C=CC1O	hydrogenation of the C=O bond	-59
CSC1=CC(=O)C=CC1=O + water, O -> CSC1C(=O)C=CC(=O)C1O	addition of water to the C=C bond	-19
CSC1=CC(=O)C=CC1=O + methanol, CO -> COC1(O)C=CC(=O)C(SC)=C1	addition of methanol to the carbonyl group	-14
CSC1=CC(=O)C=CC1=O + hydrogen bromide, Br -> CSC1=CC(=O)C(Br)CC1=O	addition of hydrogen bromide to the C=C bond	-46
CSC1=CC(=O)C=CC1=O + hydrogen bromide, Br -> CSC1C(=O)C=CC(=O)C1Br	addition of hydrogen bromide to the C=C bond	-38
CSC1=CC(=O)C=CC1=O + methylamine, CN -> CN=C1C=CC(=O)C(SC)=C1 + water, O	imine formation with methylamine	-23